Reaction enthalpies from bond strengths, computed (isolated molecules, 298.15 K, bond dissociation enthalpies in kcal/mol, from a machine-learned potential, ±0.5 kcal/mol)

CC(=O)NCCC(C)CO + OO (hydrogen peroxide) -> OCO + CC(=O)NCCC(C)O: ΔH -62.9 kcal/mol
  broken: C-C in CC(=O)NCCC(C)CO 85.8, O-O in OO (hydrogen peroxide) 50.1
  formed: C-O in OCO 98.7, C-O in CC(=O)NCCC(C)O 100.1